Calculated bonds broken and formed (gas phase, 298.15 K, bond dissociation enthalpies in kJ/mol, ±2 kJ/mol)

CSc1nnccc1C + hydrogen chloride (Cl) → chloromethane (CCl) + Cc1ccnnc1S
Broken: C-S in CSc1nnccc1C 317.0, Cl-H in hydrogen chloride (Cl) 431.1
Formed: C-Cl in chloromethane (CCl) 349.7, S-H in Cc1ccnnc1S 367.4
ΔH = 748.1 - 717.1 = 31.0 kJ/mol